Calculated positions (Å), relaxed molecules. Atoms in the order of the SMILES, hydrogens last

atom,x (Å),y (Å),z (Å)
C1,-2.054,1.089,-0.867
C2,-0.779,1.432,-0.675
C3,0.157,1.734,-1.806
C4,-0.214,1.528,0.714
C5,0.843,0.450,0.988
N6,1.403,0.795,2.334
O7,1.144,-0.006,3.196
N8,0.343,-0.883,0.925
C9,0.674,-1.723,-0.096
C10,0.162,-3.135,0.034
O11,1.331,-1.357,-1.054
H12,-2.710,0.873,-0.034
H13,-2.472,1.024,-1.862
H14,0.959,0.996,-1.850
H15,-0.369,1.719,-2.758
H16,0.611,2.718,-1.676
H17,-1.011,1.421,1.453
H18,0.255,2.503,0.865
H19,1.673,0.544,0.288
H20,-0.092,-1.255,1.751
H21,1.015,-3.807,0.087
H22,-0.401,-3.379,-0.863
H23,-0.468,-3.280,0.908

Bonds of each atom but hydrogen, with their lengths:
C1: C2 1.334, H12 1.082, H13 1.081
C2: C1 1.334, C3 1.499, C4 1.503
C3: C2 1.499, H14 1.091, H15 1.088, H16 1.091
C4: C2 1.503, C5 1.534, H17 1.092, H18 1.092
C5: C4 1.534, N6 1.498, N8 1.425, H19 1.090
N6: C5 1.498, O7 1.205
O7: N6 1.205
N8: C5 1.425, C9 1.363, H20 1.005
C9: N8 1.363, C10 1.508, O11 1.218
C10: C9 1.508, H21 1.087, H22 1.087, H23 1.087
O11: C9 1.218

Double bonds: C1=C2, N6=O7, C9=O11

C5 [C@@H]: H19, N6, N8 clockwise seen from C4

SMILES: C=C(C)C[C@@H](N=O)NC(C)=O

atom,x (Å),y (Å),z (Å)
C1,2.516,2.655,0.152
C2,2.009,1.577,0.768
C3,0.850,0.898,0.223
C4,0.201,-0.171,0.738
C5,0.684,-0.840,1.998
N6,-0.277,-1.336,2.802
O7,1.875,-0.910,2.262
C8,-1.067,-0.615,0.092
O9,-2.035,-0.953,0.761
C10,-1.173,-0.663,-1.396
C11,-0.091,-0.865,-2.157
C12,-2.565,-0.613,-1.946
H13,3.378,3.172,0.544
H14,2.078,3.036,-0.762
H15,2.457,1.185,1.667
H16,0.440,1.336,-0.680
H17,0.017,-1.844,3.616
H18,-1.238,-1.326,2.500
H19,0.899,-0.938,-1.731
H20,-0.187,-0.984,-3.227
H21,-3.168,-1.414,-1.520
H22,-3.053,0.324,-1.676
H23,-2.552,-0.707,-3.029

Bonds of each atom but hydrogen, with their lengths:
C1: C2 1.341, H13 1.079, H14 1.083
C2: C1 1.341, C3 1.450, H15 1.078
C3: C2 1.450, C4 1.352, H16 1.084
C4: C3 1.352, C5 1.506, C8 1.491
C5: C4 1.506, N6 1.348, O7 1.222
N6: C5 1.348, H17 1.004, H18 1.007
O7: C5 1.222
C8: C4 1.491, O9 1.224, C10 1.493
O9: C8 1.224
C10: C8 1.493, C11 1.338, C12 1.498
C11: C10 1.338, H19 1.080, H20 1.081
C12: C10 1.498, H21 1.089, H22 1.090, H23 1.087

Double bonds: C1=C2, C3=C4, C5=O7, C8=O9, C10=C11

C3=C4 Z: C2 and C5 on the same side

SMILES: C=C/C=C(\C(N)=O)C(=O)C(=C)C

atom,x (Å),y (Å),z (Å)
O1,1.553,1.603,1.265
S2,0.847,0.409,0.985
O3,1.469,-0.870,1.030
O4,-0.394,0.408,1.957
C5,0.092,0.572,-0.612
C6,-0.538,-0.720,-1.075
F7,-1.521,-1.093,-0.206
F8,-1.122,-0.518,-2.276
H9,-0.801,-0.470,1.949
H10,0.896,0.850,-1.292
H11,-0.646,1.370,-0.569
H12,0.167,-1.542,-1.154

Bonds of each atom but hydrogen, with their lengths:
O1: S2 1.415
S2: O1 1.415, O3 1.423, O4 1.576, C5 1.774
O3: S2 1.423
O4: S2 1.576, H9 0.968
C5: S2 1.774, C6 1.510, H10 1.089, H11 1.088
C6: C5 1.510, F7 1.364, F8 1.351, H12 1.086
F7: C6 1.364
F8: C6 1.351

Double bonds: O1=S2, S2=O3

SMILES: O=S(=O)(O)CC(F)F

atom,x (Å),y (Å),z (Å)
C1,3.186,-0.884,-2.801
C2,2.395,0.007,-2.210
C3,2.081,-0.006,-0.749
C4,2.388,1.322,-0.077
Cl5,4.149,1.627,-0.047
S6,0.297,-0.347,-0.568
C7,0.240,-0.640,1.151
C8,-0.856,-0.616,1.930
C9,-2.218,-0.305,1.544
C10,-2.810,-0.184,0.306
C11,-4.187,0.146,0.383
C12,-4.629,0.270,1.670
S13,-3.375,-0.016,2.793
H14,3.652,-1.681,-2.236
H15,3.392,-0.837,-3.860
H16,1.941,0.803,-2.790
H17,2.630,-0.811,-0.257
H18,2.048,1.331,0.954
H19,1.921,2.142,-0.617
H20,1.189,-0.908,1.597
H21,-0.702,-0.854,2.975
H22,-2.289,-0.346,-0.623
H23,-4.822,0.280,-0.479
H24,-5.622,0.510,2.012

Bonds of each atom but hydrogen, with their lengths:
C1: C2 1.330, H14 1.082, H15 1.080
C2: C1 1.330, C3 1.494, H16 1.084
C3: C2 1.494, C4 1.520, S6 1.825, H17 1.092
C4: C3 1.520, Cl5 1.787, H18 1.086, H19 1.087
Cl5: C4 1.787
S6: C3 1.825, C7 1.745
C7: S6 1.745, C8 1.345, H20 1.082
C8: C7 1.345, C9 1.449, H21 1.083
C9: C8 1.449, C10 1.378, S13 1.727
C10: C9 1.378, C11 1.418, H22 1.077
C11: C10 1.418, C12 1.366, H23 1.079
C12: C11 1.366, S13 1.707, H24 1.077
S13: C9 1.727, C12 1.707

Double bonds: C1=C2, C7=C8
Aromatic bonds: C9:C10, C9:S13, C10:C11, C11:C12, C12:S13

C3 [C@@H]: H17, C4, S6 clockwise seen from C2
C7=C8 Z: S6 and C9 on the same side

SMILES: C=C[C@@H](CCl)S/C=C\c1cccs1

atom,x (Å),y (Å),z (Å)
C1,-0.152,-1.835,2.106
C2,0.485,-1.442,1.162
C3,1.243,-0.949,0.013
C4,0.649,0.294,-0.621
C5,-0.051,1.337,0.195
C6,-0.839,0.458,-0.741
S7,-1.445,1.097,-2.285
H8,-0.704,-2.192,2.939
H9,1.305,-1.742,-0.734
H10,2.263,-0.733,0.334
H11,1.221,0.665,-1.460
H12,-0.178,1.146,1.251
H13,0.084,2.369,-0.090
H14,-1.440,-0.314,-0.282
H15,-2.441,1.840,-1.786

Bonds of each atom but hydrogen, with their lengths:
C1: C2 1.205, H8 1.061
C2: C1 1.205, C3 1.462
C3: C2 1.462, C4 1.517, H9 1.091, H10 1.091
C4: C3 1.517, C5 1.498, C6 1.502, H11 1.081
C5: C4 1.498, C6 1.507, H12 1.081, H13 1.079
C6: C4 1.502, C5 1.507, S7 1.777, H14 1.081
S7: C6 1.777, H15 1.339

Triple bond: C1#C2

SMILES: C#CC[C@@H]1C[C@H]1S

atom,x (Å),y (Å),z (Å)
N1,-4.349,1.338,2.943
N2,-3.665,0.770,2.238
N3,-3.007,0.035,1.496
C4,-1.885,0.642,0.881
C5,-1.091,-0.057,0.072
C6,0.120,0.523,-0.586
C7,1.384,-0.193,-0.178
C8,2.566,-0.196,-1.100
C9,1.769,-1.457,-0.890
H10,-1.709,1.690,1.098
H11,-1.312,-1.104,-0.100
H12,0.194,1.587,-0.351
H13,0.020,0.446,-1.673
H14,1.602,-0.158,0.882
H15,2.457,0.313,-2.048
H16,3.553,-0.143,-0.666
H17,2.220,-2.254,-0.320
H18,1.131,-1.781,-1.700

Bonds of each atom but hydrogen, with their lengths:
N1: N2 1.135
N2: N1 1.135, N3 1.234
N3: N2 1.234, C4 1.416
C4: N3 1.416, C5 1.332, H10 1.085
C5: C4 1.332, C6 1.495, H11 1.084
C6: C5 1.495, C7 1.509, H12 1.092, H13 1.094
C7: C6 1.509, C8 1.499, C9 1.501, H14 1.083
C8: C7 1.499, C9 1.506, H15 1.082, H16 1.080
C9: C7 1.501, C8 1.506, H17 1.079, H18 1.081

Double bonds: N1=N2, N2=N3, C4=C5

C4=C5 E: N3 and C6 on opposite sides

SMILES: [N-]=[N+]=N/C=C/CC1CC1

atom,x (Å),y (Å),z (Å)
O1,-2.385,1.440,-3.079
N2,-1.237,1.066,-2.372
C3,-1.530,0.551,-1.234
C4,-2.952,0.409,-0.765
F5,-3.069,-0.642,0.125
C6,-0.393,0.144,-0.385
C7,0.802,-0.276,-0.975
C8,1.892,-0.611,-0.189
C9,1.796,-0.527,1.198
C10,2.965,-0.939,2.041
F11,2.926,-0.387,3.258
F12,3.001,-2.268,2.216
F13,4.129,-0.592,1.481
C14,0.613,-0.116,1.795
C15,-0.480,0.215,1.005
H16,-2.018,1.789,-3.893
H17,-3.285,1.319,-0.264
H18,-3.603,0.216,-1.613
H19,0.866,-0.335,-2.051
H20,2.815,-0.934,-0.648
H21,0.544,-0.050,2.871
H22,-1.398,0.530,1.478

Bonds of each atom but hydrogen, with their lengths:
O1: N2 1.399, H16 0.959
N2: O1 1.399, C3 1.283
C3: N2 1.283, C4 1.504, C6 1.476
C4: C3 1.504, F5 1.382, H17 1.091, H18 1.086
F5: C4 1.382
C6: C3 1.476, C7 1.397, C15 1.395
C7: C6 1.397, C8 1.385, H19 1.080
C8: C7 1.385, C9 1.393, H20 1.080
C9: C8 1.393, C10 1.499, C14 1.387
C10: C9 1.499, F11 1.337, F12 1.341, F13 1.337
F11: C10 1.337
F12: C10 1.341
F13: C10 1.337
C14: C9 1.387, C15 1.389, H21 1.080
C15: C6 1.395, C14 1.389, H22 1.080

Double bond: N2=C3
Aromatic bonds: C6:C7, C6:C15, C7:C8, C8:C9, C9:C14, C14:C15

N2=C3 Z: O1 and C4 on the same side

SMILES: O/N=C(\CF)c1ccc(C(F)(F)F)cc1

atom,x (Å),y (Å),z (Å)
N1,0.355,-1.494,-2.811
C2,-0.069,-0.605,-2.207
C3,-0.586,0.521,-1.435
C4,0.043,0.582,-0.054
N5,-0.383,1.910,0.533
O6,-0.987,1.812,1.561
O7,-0.397,-0.517,0.693
C8,0.504,-1.040,1.559
F9,-0.108,-1.949,2.281
F10,1.021,-0.112,2.365
F11,1.524,-1.608,0.918
H12,-1.666,0.420,-1.327
H13,-0.380,1.450,-1.963
H14,1.131,0.633,-0.113

Bonds of each atom but hydrogen, with their lengths:
N1: C2 1.155
C2: N1 1.155, C3 1.460
C3: C2 1.460, C4 1.519, H12 1.090, H13 1.088
C4: C3 1.519, N5 1.513, O7 1.400, H14 1.091
N5: C4 1.513, O6 1.196
O6: N5 1.196
O7: C4 1.400, C8 1.355
C8: O7 1.355, F9 1.312, F10 1.333, F11 1.332
F9: C8 1.312
F10: C8 1.333
F11: C8 1.332

Double bond: N5=O6
Triple bond: N1#C2

C4 [C@@H]: H14, N5, O7 clockwise seen from C3

SMILES: N#CC[C@@H](N=O)OC(F)(F)F